**Computed enthalpies of isomers (gas phase, 298.15 K)**

C6H12FN3O2S (±1 kJ/mol):

isomer                         enthalpy above the lowest of these (kJ/mol)
OC[C@@]1(F)CSC[C@H]1NN/C=N/O   10
OC[C@@]1(F)CSC[C@@H]1NN/C=N/O  9
OC[C@@]1(F)CSC[C@H]1NN/C=N\O   1
OC[C@@]1(F)CSC[C@@H]1NN/C=N\O  0

C8H15NO2 (±2 kJ/mol):

isomer                          enthalpy above the lowest of these (kJ/mol)
C=C(CO/C=C/OC)N(C)C             280
CN(C)[C@@H]1CC[C@@H](C(=O)O)C1  1
C/N=C(\CC(=O)O)C(C)(C)C         0

C11H8FNO2 (±1 kJ/mol):

isomer                      enthalpy above the lowest of these (kJ/mol)
N#Cc1ccc(COC(=O)/C=C\F)cc1  12
N#Cc1ccc(COC(=O)/C=C/F)cc1  0

C6H11NOS (±1.7 kJ/mol):

isomer                    enthalpy above the lowest of these (kJ/mol)
CS[C@@H](CC1CC1)N=O       266
O=N[C@@H](CS)C1CCC1       254
C=C(C)C[C@@H](N=O)SC      230
C#C[C@@H](CN)C[S@@](C)=O  205
C/N=C(\CSC)[C@@H]1CO1     151
COCC[C@@H](C#N)SC         48
C[S@@](=O)CCCCC#N         42
O=CN(CS)CC1CC1            42
C/N=C(\CSC)C(C)=O         26
C=CCN(C=O)CSC             23
C=CCCN(C=O)CS             19
CSC[C@@H](CO)CC#N         0

C14H20N2O2 (±1.2 kJ/mol):

isomer                                     enthalpy above the lowest of these (kJ/mol)
Oc1ccnc(N[C@@H]2CC[C@@H]3CCOC[C@@H]3C2)c1  31
Oc1ccnc(N[C@@H]2CC[C@@H]3CCOC[C@H]3C2)c1   25
Oc1ccnc(N[C@@H]2CC[C@H]3CCOC[C@H]3C2)c1    13
Oc1ccnc(N[C@@H]2CC[C@H]3CCOC[C@@H]3C2)c1   0

C5H11NO3 (±0.8 kJ/mol):

isomer          enthalpy above the lowest of these (kJ/mol)
COC/C(=N/CO)OC  16
COC/C(=N\CO)OC  0